# Enthalpies of isomers, computed (gas phase, 298.15 K)

## C5H10O4 (±0.8 kJ/mol)

isomer: relative enthalpy (kJ/mol)
COC(=O)[C@H](O)[C@H](C)O: 0.0
COC(=O)[C@H](O)[C@@H](C)O: 2.9

## C5H7FN2O (±1.7 kJ/mol)

N#C[C@](N)(CF)CC=O: 0.0
OCc1cc(CF)n[nH]1: 5.5
NCc1cc(CF)on1: 92.7

## C9H14O2 (±0.9 kJ/mol)

C=C(CO/C=C\C)CC(C)=O: 0.0
C=C(CO/C=C/C)CC(C)=O: 0.5